# Reaction thermochemistry, computed (gas phase, 298.15 K, ±0.8 kcal/mol)

{"reaction": "CSc1ccc2cccnc2c1 + OO -> CS(=O)c1ccc2cccnc2c1 + O", "heat_of_reaction_kcal_per_mol": -49.3, "delta_g_kcal_per_mol": -48.0}
{"reaction": "CSc1ccc2cccnc2c1 + O[N+](=O)[O-] -> CSc1cc([N+](=O)[O-])c2cccnc2c1 + O", "heat_of_reaction_kcal_per_mol": -26.3, "delta_g_kcal_per_mol": -24.9}
{"reaction": "Cc1ccc2ccc(Br)nc2c1 + ClCl -> Cc1ccc2c(Cl)cc(Br)nc2c1 + Cl", "heat_of_reaction_kcal_per_mol": -28.9, "delta_g_kcal_per_mol": -28.3}
{"reaction": "Cc1ccc2ccc(Br)nc2c1 + Cl -> Cc1ccc2ccc(Cl)nc2c1 + Br", "heat_of_reaction_kcal_per_mol": 0.6, "delta_g_kcal_per_mol": 0.7}
{"reaction": "Cc1ccc2ccc(C(=O)O)cc2n1 + CO -> COC(=O)c1ccc2ccc(C)nc2c1 + O", "heat_of_reaction_kcal_per_mol": -5.0, "delta_g_kcal_per_mol": -3.7}
{"reaction": "Cc1ccc2ccc(C(=O)O)cc2n1 + CN -> CNC(=O)c1ccc2ccc(C)nc2c1 + O", "heat_of_reaction_kcal_per_mol": -6.2, "delta_g_kcal_per_mol": -5.6}
{"reaction": "Cc1ccc2ccc(C(C)(C)C)cc2n1 + ClCl -> CC(C)(C)c1ccc2ccc(CCl)nc2c1 + Cl", "heat_of_reaction_kcal_per_mol": -27.5, "delta_g_kcal_per_mol": -26.4}
{"reaction": "Cc1ccc2ccc(C(C)(C)C)cc2n1 + C -> CC + Cc1ccc2ccc(C(C)C)cc2n1", "heat_of_reaction_kcal_per_mol": 3.2, "delta_g_kcal_per_mol": 1.5}
{"reaction": "Cc1ccc2ccc(C(C)C)cc2n1 + C -> CCC + Cc1ccc2ccc(C)nc2c1", "heat_of_reaction_kcal_per_mol": 3.9, "delta_g_kcal_per_mol": 1.5}
{"reaction": "Cc1ccc2ccc(C(C)C)cc2n1 + ClCl -> Cc1ccc2c(Cl)cc(C(C)C)cc2n1 + Cl", "heat_of_reaction_kcal_per_mol": -29.7, "delta_g_kcal_per_mol": -29.2}
{"reaction": "Cc1ccc2ccc(C(F)(F)F)cc2n1 + O[N+](=O)[O-] -> Cc1nc2cc(C(F)(F)F)ccc2cc1[N+](=O)[O-] + O", "heat_of_reaction_kcal_per_mol": -25.5, "delta_g_kcal_per_mol": -23.3}
{"reaction": "Cc1ccc2ccc(C(F)(F)F)cc2n1 + O[N+](=O)[O-] -> Cc1cc([N+](=O)[O-])c2ccc(C(F)(F)F)cc2n1 + O", "heat_of_reaction_kcal_per_mol": -24.6, "delta_g_kcal_per_mol": -23.1}
{"reaction": "Cc1ccc2ccc(C)nc2c1 + ClCl -> Cc1ccc2ccc(CCl)cc2n1 + Cl", "heat_of_reaction_kcal_per_mol": -27.1, "delta_g_kcal_per_mol": -26.3}
{"reaction": "Cc1ccc2ccc(C)nc2c1 + O[N+](=O)[O-] -> Cc1cc([N+](=O)[O-])c2ccc(C)nc2c1 + O", "heat_of_reaction_kcal_per_mol": -27.6, "delta_g_kcal_per_mol": -26.1}
{"reaction": "Cc1ccc2ccc(C3CC3)cc2n1 + ClCl -> Cc1ccc2ccc(C3CC3)c(Cl)c2n1 + Cl", "heat_of_reaction_kcal_per_mol": -26.6, "delta_g_kcal_per_mol": -26.2}
{"reaction": "Cc1ccc2ccc(C3CC3)cc2n1 + ClCl -> Cc1nc2cc(C3CC3)ccc2cc1Cl + Cl", "heat_of_reaction_kcal_per_mol": -29.2, "delta_g_kcal_per_mol": -28.0}
{"reaction": "Cc1ccc2ccc(CN)cc2n1 + O[N+](=O)[O-] -> Cc1ccc2cc([N+](=O)[O-])c(CN)cc2n1 + O", "heat_of_reaction_kcal_per_mol": -28.4, "delta_g_kcal_per_mol": -26.4}
{"reaction": "Cc1ccc2ccc(CN)cc2n1 + ClCl -> Cc1nc2cc(CN)ccc2cc1Cl + Cl", "heat_of_reaction_kcal_per_mol": -29.2, "delta_g_kcal_per_mol": -28.1}
{"reaction": "Cc1ccc2ccc(CO)cc2n1 + ClCl -> Cc1ccc2ccc(CO)c(Cl)c2n1 + Cl", "heat_of_reaction_kcal_per_mol": -27.7, "delta_g_kcal_per_mol": -26.7}
{"reaction": "Cc1ccc2ccc(CO)cc2n1 + ClCl -> Cc1ccc2ccc(C(O)Cl)cc2n1 + Cl", "heat_of_reaction_kcal_per_mol": -32.8, "delta_g_kcal_per_mol": -31.9}
{"reaction": "Cc1ccc2ccc(Cc3ccccc3)cc2n1 + ClCl -> Cc1ccc2cc(Cl)c(Cc3ccccc3)cc2n1 + Cl", "heat_of_reaction_kcal_per_mol": -29.4, "delta_g_kcal_per_mol": -28.6}
{"reaction": "Cc1ccc2ccc(Cc3ccccc3)cc2n1 + O[N+](=O)[O-] -> Cc1ccc2ccc(Cc3cccc([N+](=O)[O-])c3)cc2n1 + O", "heat_of_reaction_kcal_per_mol": -30.9, "delta_g_kcal_per_mol": -29.0}
{"reaction": "Cc1ccc2ccc(Cc3ccccc3)nc2c1 + O[N+](=O)[O-] -> Cc1ccc2ccc(Cc3ccc([N+](=O)[O-])cc3)nc2c1 + O", "heat_of_reaction_kcal_per_mol": -31.2, "delta_g_kcal_per_mol": -29.5}
{"reaction": "Cc1ccc2ccc(Cc3ccccc3)nc2c1 + ClCl -> Cc1cc2nc(Cc3ccccc3)ccc2cc1Cl + Cl", "heat_of_reaction_kcal_per_mol": -29.8, "delta_g_kcal_per_mol": -28.7}